Computed conformers of CCCN(C)/C=C/[C@@H]1CO1 (isolated molecules, atoms numbered as in the SMILES, hydrogens last, ±0.004 eV):

conformer: shape | relative energy (eV)
1: C1-C2-C3-N4 -178°; C2-C3-N4-C5 -68°; C3-N4-C6-C7 -151°; C6-C7-C8-C9 67° | 0.000
2: C1-C2-C3-N4 179°; C2-C3-N4-C5 69°; C3-N4-C6-C7 153°; C6-C7-C8-C9 76° | 0.011
3: C1-C2-C3-N4 62°; C2-C3-N4-C5 -118°; C3-N4-C6-C7 163°; C6-C7-C8-C9 -159° | 0.038
4: C1-C2-C3-N4 -61°; C2-C3-N4-C5 89°; C3-N4-C6-C7 162°; C6-C7-C8-C9 73° | 0.051